Electron affinities of radicals (computed, isolated molecules, 298.15 K, machine-learned potential, ±0.5 kcal/mol)

{"radical": "[O]CCC1CCCN1", "anion": "[O-]CCC1CCCN1", "electron_affinity_kcal_per_mol": 51.0}
{"radical": "OCCC1CCC[N]1", "anion": "OCCC1CCC[N-]1", "electron_affinity_kcal_per_mol": 30.5}